A relaxed molecule: calculated positions (Å); atoms in the order of the SMILES, hydrogens last

## O=C(C[SiH3])OC(=O)Cc1ccc(F)cc1

Double bonds: O1=C2, C6=O7
Aromatic bonds: C9:C10, C9:C15, C10:C11, C11:C12, C12:C14, C14:C15

atom x y z
O1 0.596 -1.647 1.984
C2 1.040 -0.536 1.885
C3 0.645 0.645 2.699
Si4 -0.749 1.636 1.892
O5 2.015 -0.188 0.988
C6 2.393 -1.038 -0.050
O7 3.547 -1.064 -0.348
C8 1.294 -1.761 -0.790
C9 0.153 -0.856 -1.182
C10 0.374 0.207 -2.061
C11 -0.664 1.039 -2.451
C12 -1.931 0.791 -1.951
F13 -2.941 1.592 -2.323
C14 -2.189 -0.249 -1.081
C15 -1.134 -1.071 -0.696
H16 0.300 0.298 3.671
H17 1.498 1.310 2.823
H18 -1.992 0.848 1.913
H19 -0.929 2.865 2.687
H20 -0.383 1.978 0.507
H21 1.769 -2.194 -1.667
H22 0.932 -2.566 -0.156
H23 1.371 0.385 -2.446
H24 -0.508 1.865 -3.130
H25 -3.192 -0.406 -0.712
H26 -1.313 -1.884 -0.005